Calculated bonds broken and formed (isolated molecules, 298.15 K, bond dissociation enthalpies in kJ/mol, ±2 kJ/mol)

N#CC1CCCC(S)N1 + water, O -> N#CC1CCCC(O)N1 + hydrogen sulfide, S: ΔH 9.2 kJ/mol
  broken: C-S in N#CC1CCCC(S)N1 284.2, O-H in water, O 496.4
  formed: C-O in N#CC1CCCC(O)N1 390.9, S-H in hydrogen sulfide, S 380.5